## Interaction energies, computed (isolated molecules, molecules kept rigid in the shapes that they have in contact, zero with the same shapes far apart, machine-learned potential, ±0.4 kJ/mol)

### S=C(S)CCl and furan, c1ccoc1, S···C

{"distance_angstrom": 3.23, "interaction_energy_kj_per_mol": -11.9}
{"distance_angstrom": 3.43, "interaction_energy_kj_per_mol": -19.4}
{"distance_angstrom": 3.63, "interaction_energy_kj_per_mol": -21.1}
{"distance_angstrom": 3.83, "interaction_energy_kj_per_mol": -20.0}
{"distance_angstrom": 4.03, "interaction_energy_kj_per_mol": -17.7}
{"distance_angstrom": 4.33, "interaction_energy_kj_per_mol": -13.9}
{"distance_angstrom": 4.63, "interaction_energy_kj_per_mol": -10.5}
{"distance_angstrom": 5.13, "interaction_energy_kj_per_mol": -6.5}
{"distance_angstrom": 5.63, "interaction_energy_kj_per_mol": -4.1}
{"distance_angstrom": 6.63, "interaction_energy_kj_per_mol": -1.9}
{"distance_angstrom": 7.63, "interaction_energy_kj_per_mol": -1.0}
{"distance_angstrom": 9.63, "interaction_energy_kj_per_mol": -0.3}

### fluoride, [F-] and acetaldehyde, CC=O, F···H

{"distance_angstrom": 1.11, "interaction_energy_kj_per_mol": -48.5}
{"distance_angstrom": 1.31, "interaction_energy_kj_per_mol": -88.5}
{"distance_angstrom": 1.51, "interaction_energy_kj_per_mol": -96.8}
{"distance_angstrom": 1.71, "interaction_energy_kj_per_mol": -92.3}
{"distance_angstrom": 1.91, "interaction_energy_kj_per_mol": -83.1}
{"distance_angstrom": 2.21, "interaction_energy_kj_per_mol": -68.1}
{"distance_angstrom": 2.51, "interaction_energy_kj_per_mol": -55.2}
{"distance_angstrom": 3.01, "interaction_energy_kj_per_mol": -39.6}
{"distance_angstrom": 3.51, "interaction_energy_kj_per_mol": -29.4}
{"distance_angstrom": 4.51, "interaction_energy_kj_per_mol": -18.0}
{"distance_angstrom": 5.51, "interaction_energy_kj_per_mol": -11.9}
{"distance_angstrom": 7.51, "interaction_energy_kj_per_mol": -6.3}

### C=CC(=C)C#N and 2-pyridone, O=c1cccc[nH]1, N···H

{"distance_angstrom": 1.71, "interaction_energy_kj_per_mol": -13.0}
{"distance_angstrom": 1.91, "interaction_energy_kj_per_mol": -27.3}
{"distance_angstrom": 2.11, "interaction_energy_kj_per_mol": -30.4}
{"distance_angstrom": 2.31, "interaction_energy_kj_per_mol": -28.7}
{"distance_angstrom": 2.51, "interaction_energy_kj_per_mol": -25.2}
{"distance_angstrom": 2.81, "interaction_energy_kj_per_mol": -19.6}
{"distance_angstrom": 3.11, "interaction_energy_kj_per_mol": -14.9}
{"distance_angstrom": 3.61, "interaction_energy_kj_per_mol": -9.5}
{"distance_angstrom": 4.11, "interaction_energy_kj_per_mol": -6.3}
{"distance_angstrom": 5.11, "interaction_energy_kj_per_mol": -3.2}
{"distance_angstrom": 6.11, "interaction_energy_kj_per_mol": -1.9}
{"distance_angstrom": 8.11, "interaction_energy_kj_per_mol": -0.8}

### O/N=C/C(F)F and hydrogen sulfide, S, H···S

{"distance_angstrom": 1.99, "interaction_energy_kj_per_mol": -7.5}
{"distance_angstrom": 2.19, "interaction_energy_kj_per_mol": -18.2}
{"distance_angstrom": 2.39, "interaction_energy_kj_per_mol": -20.6}
{"distance_angstrom": 2.59, "interaction_energy_kj_per_mol": -19.3}
{"distance_angstrom": 2.79, "interaction_energy_kj_per_mol": -16.6}
{"distance_angstrom": 3.09, "interaction_energy_kj_per_mol": -12.4}
{"distance_angstrom": 3.39, "interaction_energy_kj_per_mol": -8.9}
{"distance_angstrom": 3.89, "interaction_energy_kj_per_mol": -5.1}
{"distance_angstrom": 4.39, "interaction_energy_kj_per_mol": -3.1}
{"distance_angstrom": 5.39, "interaction_energy_kj_per_mol": -1.2}
{"distance_angstrom": 6.39, "interaction_energy_kj_per_mol": -0.5}
{"distance_angstrom": 8.39, "interaction_energy_kj_per_mol": -0.1}

### [C-]#[N+]C[SiH3] and acetone, CC(C)=O, Si···O

{"distance_angstrom": 3.26, "interaction_energy_kj_per_mol": -19.4}
{"distance_angstrom": 3.46, "interaction_energy_kj_per_mol": -27.4}
{"distance_angstrom": 3.66, "interaction_energy_kj_per_mol": -29.3}
{"distance_angstrom": 3.86, "interaction_energy_kj_per_mol": -28.1}
{"distance_angstrom": 4.06, "interaction_energy_kj_per_mol": -25.5}
{"distance_angstrom": 4.36, "interaction_energy_kj_per_mol": -21.0}
{"distance_angstrom": 4.66, "interaction_energy_kj_per_mol": -16.8}
{"distance_angstrom": 5.16, "interaction_energy_kj_per_mol": -11.5}
{"distance_angstrom": 5.66, "interaction_energy_kj_per_mol": -8.0}
{"distance_angstrom": 6.66, "interaction_energy_kj_per_mol": -4.2}
{"distance_angstrom": 7.66, "interaction_energy_kj_per_mol": -2.4}
{"distance_angstrom": 9.66, "interaction_energy_kj_per_mol": -1.0}

### CO[C@@H](C)C#N and toluene, Cc1ccccc1, C···C

{"distance_angstrom": 3.06, "interaction_energy_kj_per_mol": -12.4}
{"distance_angstrom": 3.26, "interaction_energy_kj_per_mol": -21.1}
{"distance_angstrom": 3.46, "interaction_energy_kj_per_mol": -23.1}
{"distance_angstrom": 3.66, "interaction_energy_kj_per_mol": -21.9}
{"distance_angstrom": 3.86, "interaction_energy_kj_per_mol": -19.4}
{"distance_angstrom": 4.16, "interaction_energy_kj_per_mol": -15.2}
{"distance_angstrom": 4.46, "interaction_energy_kj_per_mol": -11.6}
{"distance_angstrom": 4.96, "interaction_energy_kj_per_mol": -7.3}
{"distance_angstrom": 5.46, "interaction_energy_kj_per_mol": -4.7}
{"distance_angstrom": 6.46, "interaction_energy_kj_per_mol": -2.1}
{"distance_angstrom": 7.46, "interaction_energy_kj_per_mol": -1.1}
{"distance_angstrom": 9.46, "interaction_energy_kj_per_mol": -0.4}